Calculated bond dissociation enthalpies (isolated molecules, 298.15 K, ±2 kJ/mol)

**OCCn1cc(O)nn1**

{"bond": "C-H", "radicals_formed": "OCCn1[c]c(O)nn1 + hydrogen atom ([H])", "bond_dissociation_enthalpy_kj_per_mol": 509.2}
{"bond": "C-O", "radicals_formed": "OCCn1c[c]nn1 + hydroxyl radical ([OH])", "bond_dissociation_enthalpy_kj_per_mol": 490.2}
{"bond": "O-H", "radicals_formed": "[O]CCn1cc(O)nn1 + hydrogen atom ([H])", "bond_dissociation_enthalpy_kj_per_mol": 444.1}
{"bond": "C-O", "radicals_formed": "hydroxyl radical ([OH]) + [CH2]Cn1cc(O)nn1", "bond_dissociation_enthalpy_kj_per_mol": 399.8}
{"bond": "C-H", "radicals_formed": "O[CH]Cn1cc(O)nn1 + hydrogen atom ([H])", "bond_dissociation_enthalpy_kj_per_mol": 392.1}
{"bond": "C-H", "radicals_formed": "OC[CH]n1cc(O)nn1 + hydrogen atom ([H])", "bond_dissociation_enthalpy_kj_per_mol": 390.8}
{"bond": "O-H", "radicals_formed": "[O]c1cn(CCO)nn1 + hydrogen atom ([H])", "bond_dissociation_enthalpy_kj_per_mol": 361.4}
{"bond": "C-N", "radicals_formed": "[CH2]CO + OC1=C[N]N=N1", "bond_dissociation_enthalpy_kj_per_mol": 361.2}
{"bond": "C-C", "radicals_formed": "[CH2]O + [CH2]n1cc(O)nn1", "bond_dissociation_enthalpy_kj_per_mol": 344.5}

**C=CCCBr**

{"bond": "C-H", "radicals_formed": "[CH]=CCCBr + hydrogen atom ([H])", "bond_dissociation_enthalpy_kj_per_mol": 464.5}
{"bond": "C-H", "radicals_formed": "C=[C]CCBr + hydrogen atom ([H])", "bond_dissociation_enthalpy_kj_per_mol": 452.6}
{"bond": "C-H", "radicals_formed": "C=CC[CH]Br + hydrogen atom ([H])", "bond_dissociation_enthalpy_kj_per_mol": 414.2}
{"bond": "C-C", "radicals_formed": "vinyl radical ([CH]=C) + [CH2]CBr", "bond_dissociation_enthalpy_kj_per_mol": 410.4}
{"bond": "C-H", "radicals_formed": "C=C[CH]CBr + hydrogen atom ([H])", "bond_dissociation_enthalpy_kj_per_mol": 351.9}
{"bond": "C-C", "radicals_formed": "allyl radical ([CH2]C=C) + [CH2]Br", "bond_dissociation_enthalpy_kj_per_mol": 314.0}
{"bond": "C-Br", "radicals_formed": "[CH2]CC=C + bromine atom ([Br])", "bond_dissociation_enthalpy_kj_per_mol": 298.0}

**CC(=O)NC1CC(C)CCC1=O**

{"bond": "N-H", "radicals_formed": "CC(=O)[N]C1CC(C)CCC1=O + hydrogen atom ([H])", "bond_dissociation_enthalpy_kj_per_mol": 457.3}
{"bond": "C-H", "radicals_formed": "[CH2]C1CCC(=O)C(NC(C)=O)C1 + hydrogen atom ([H])", "bond_dissociation_enthalpy_kj_per_mol": 426.9}
{"bond": "C-H", "radicals_formed": "CC(=O)NC1[CH]C(C)CCC1=O + hydrogen atom ([H])", "bond_dissociation_enthalpy_kj_per_mol": 420.8}
{"bond": "C-H", "radicals_formed": "CC(=O)NC1CC(C)[CH]CC1=O + hydrogen atom ([H])", "bond_dissociation_enthalpy_kj_per_mol": 415.1}
{"bond": "C-N", "radicals_formed": "acetyl radical (C[C]=O) + CC1CCC(=O)C([NH])C1", "bond_dissociation_enthalpy_kj_per_mol": 412.6}
{"bond": "C-H", "radicals_formed": "[CH2]C(=O)NC1CC(C)CCC1=O + hydrogen atom ([H])", "bond_dissociation_enthalpy_kj_per_mol": 411.5}
{"bond": "C-H", "radicals_formed": "C[C]1CCC(=O)C(NC(C)=O)C1 + hydrogen atom ([H])", "bond_dissociation_enthalpy_kj_per_mol": 408.3}
{"bond": "C-H", "radicals_formed": "CC(=O)NC1CC(C)C[CH]C1=O + hydrogen atom ([H])", "bond_dissociation_enthalpy_kj_per_mol": 399.3}
{"bond": "C-N", "radicals_formed": "CC([NH])=O + CC1C[CH]C(=O)CC1", "bond_dissociation_enthalpy_kj_per_mol": 379.0}
{"bond": "C-C", "radicals_formed": "CC(=O)NC1C[CH]CCC1=O + methyl radical ([CH3])", "bond_dissociation_enthalpy_kj_per_mol": 375.3}
{"bond": "C-C", "radicals_formed": "methyl radical ([CH3]) + CC1CCC(=O)C(N[C]=O)C1", "bond_dissociation_enthalpy_kj_per_mol": 372.4}
{"bond": "C-H", "radicals_formed": "CC(=O)N[C]1CC(C)CCC1=O + hydrogen atom ([H])", "bond_dissociation_enthalpy_kj_per_mol": 340.3}

**C1=CC(c2cccs2)C=C1**

{"bond": "C-H", "radicals_formed": "[c]1ccc(C2C=CC=C2)s1 + hydrogen atom ([H])", "bond_dissociation_enthalpy_kj_per_mol": 491.2}
{"bond": "C-H", "radicals_formed": "[C]1=CC=CC1c1cccs1 + hydrogen atom ([H])", "bond_dissociation_enthalpy_kj_per_mol": 488.7}
{"bond": "C-H", "radicals_formed": "[C]1=CC(c2cccs2)C=C1 + hydrogen atom ([H])", "bond_dissociation_enthalpy_kj_per_mol": 483.3}
{"bond": "C-H", "radicals_formed": "[c]1ccsc1C1C=CC=C1 + hydrogen atom ([H])", "bond_dissociation_enthalpy_kj_per_mol": 482.7}
{"bond": "C-H", "radicals_formed": "[c]1csc(C2C=CC=C2)c1 + hydrogen atom ([H])", "bond_dissociation_enthalpy_kj_per_mol": 482.5}
{"bond": "C-C", "radicals_formed": "[CH]1C=CC=C1 + [c]1cccs1", "bond_dissociation_enthalpy_kj_per_mol": 371.1}
{"bond": "C-H", "radicals_formed": "C1=C[C](c2cccs2)C=C1 + hydrogen atom ([H])", "bond_dissociation_enthalpy_kj_per_mol": 292.1}

**N=CC=Cc1ccc([N+](=O)[O-])cc1**

{"bond": "C-C", "radicals_formed": "[CH]=CC=N + O=[N+]([O-])c1cc[c]cc1", "bond_dissociation_enthalpy_kj_per_mol": 495.4}
{"bond": "C-H", "radicals_formed": "N=CC=Cc1c[c]c([N+](=O)[O-])cc1 + hydrogen atom ([H])", "bond_dissociation_enthalpy_kj_per_mol": 483.8}
{"bond": "C-H", "radicals_formed": "N=CC=Cc1[c]cc([N+](=O)[O-])cc1 + hydrogen atom ([H])", "bond_dissociation_enthalpy_kj_per_mol": 473.3}
{"bond": "C-H", "radicals_formed": "N=C[C]=Cc1ccc([N+](=O)[O-])cc1 + hydrogen atom ([H])", "bond_dissociation_enthalpy_kj_per_mol": 467.3}
{"bond": "C-H", "radicals_formed": "N=CC=[C]c1ccc([N+](=O)[O-])cc1 + hydrogen atom ([H])", "bond_dissociation_enthalpy_kj_per_mol": 435.6}
{"bond": "C-C", "radicals_formed": "[CH]=N + [CH]=Cc1ccc([N+](=O)[O-])cc1", "bond_dissociation_enthalpy_kj_per_mol": 434.9}
{"bond": "N-H", "radicals_formed": "[N]=CC=Cc1ccc([N+](=O)[O-])cc1 + hydrogen atom ([H])", "bond_dissociation_enthalpy_kj_per_mol": 384.2}
{"bond": "C-H", "radicals_formed": "N=[C]C=Cc1ccc([N+](=O)[O-])cc1 + hydrogen atom ([H])", "bond_dissociation_enthalpy_kj_per_mol": 373.3}
{"bond": "C-N", "radicals_formed": "N=CC=Cc1cc[c]cc1 + O=[N+][O-]", "bond_dissociation_enthalpy_kj_per_mol": 307.8}

**COC(=O)c1c[nH]c2cc(CO)ccc12**

{"bond": "C-H", "radicals_formed": "COC(=O)c1[c][nH]c2cc(CO)ccc12 + hydrogen atom ([H])", "bond_dissociation_enthalpy_kj_per_mol": 501.8}
{"bond": "C-C", "radicals_formed": "CO[C]=O + OCc1ccc2[c]c[nH]c2c1", "bond_dissociation_enthalpy_kj_per_mol": 490.1}
{"bond": "C-H", "radicals_formed": "COC(=O)c1c[nH]c2[c]c(CO)ccc12 + hydrogen atom ([H])", "bond_dissociation_enthalpy_kj_per_mol": 477.7}
{"bond": "C-H", "radicals_formed": "COC(=O)c1c[nH]c2cc(CO)c[c]c12 + hydrogen atom ([H])", "bond_dissociation_enthalpy_kj_per_mol": 477.6}
{"bond": "C-H", "radicals_formed": "COC(=O)c1c[nH]c2cc(CO)[c]cc12 + hydrogen atom ([H])", "bond_dissociation_enthalpy_kj_per_mol": 472.6}
{"bond": "O-H", "radicals_formed": "COC(=O)c1c[nH]c2cc(C[O])ccc12 + hydrogen atom ([H])", "bond_dissociation_enthalpy_kj_per_mol": 437.6}
{"bond": "C-C", "radicals_formed": "COC(=O)c1c[nH]c2c[c]ccc12 + [CH2]O", "bond_dissociation_enthalpy_kj_per_mol": 415.8}
{"bond": "C-O", "radicals_formed": "methoxy radical (C[O]) + O=[C]c1c[nH]c2cc(CO)ccc12", "bond_dissociation_enthalpy_kj_per_mol": 415.3}
{"bond": "C-H", "radicals_formed": "[CH2]OC(=O)c1c[nH]c2cc(CO)ccc12 + hydrogen atom ([H])", "bond_dissociation_enthalpy_kj_per_mol": 412.5}
{"bond": "N-H", "radicals_formed": "COC(=O)C1=C[N]c2cc(CO)ccc21 + hydrogen atom ([H])", "bond_dissociation_enthalpy_kj_per_mol": 392.3}
{"bond": "C-O", "radicals_formed": "methyl radical ([CH3]) + [O]C(=O)c1c[nH]c2cc(CO)ccc12", "bond_dissociation_enthalpy_kj_per_mol": 365.1}
{"bond": "C-H", "radicals_formed": "COC(=O)c1c[nH]c2cc([CH]O)ccc12 + hydrogen atom ([H])", "bond_dissociation_enthalpy_kj_per_mol": 345.5}
{"bond": "C-O", "radicals_formed": "[CH2]c1ccc2c(C(=O)OC)c[nH]c2c1 + hydroxyl radical ([OH])", "bond_dissociation_enthalpy_kj_per_mol": 338.3}

**O=[N+]([O-])C=C[N+](=O)[O-]**

{"bond": "C-H", "radicals_formed": "O=[N+]([O-])[C]=C[N+](=O)[O-] + hydrogen atom ([H])", "bond_dissociation_enthalpy_kj_per_mol": 500.9}
{"bond": "C-N", "radicals_formed": "O=[N+][O-] + [CH]=C[N+](=O)[O-]", "bond_dissociation_enthalpy_kj_per_mol": 276.4}

**O=C(NCc1ccccc1)NCC(F)(F)F**

{"bond": "C-F", "radicals_formed": "O=C(NC[C](F)F)NCc1ccccc1 + fluorine atom ([F])", "bond_dissociation_enthalpy_kj_per_mol": 534.4}
{"bond": "C-H", "radicals_formed": "O=C(NCc1[c]cccc1)NCC(F)(F)F + hydrogen atom ([H])", "bond_dissociation_enthalpy_kj_per_mol": 475.5}
{"bond": "C-H", "radicals_formed": "O=C(NCc1cc[c]cc1)NCC(F)(F)F + hydrogen atom ([H])", "bond_dissociation_enthalpy_kj_per_mol": 472.0}
{"bond": "C-H", "radicals_formed": "O=C(NCc1c[c]ccc1)NCC(F)(F)F + hydrogen atom ([H])", "bond_dissociation_enthalpy_kj_per_mol": 470.9}
{"bond": "N-H", "radicals_formed": "O=C([N]CC(F)(F)F)NCc1ccccc1 + hydrogen atom ([H])", "bond_dissociation_enthalpy_kj_per_mol": 429.8}
{"bond": "N-H", "radicals_formed": "O=C([N]Cc1ccccc1)NCC(F)(F)F + hydrogen atom ([H])", "bond_dissociation_enthalpy_kj_per_mol": 429.0}
{"bond": "C-C", "radicals_formed": "[CH2]NC(=O)NCC(F)(F)F + phenyl radical ([c]1ccccc1)", "bond_dissociation_enthalpy_kj_per_mol": 405.5}
{"bond": "C-N", "radicals_formed": "O=[C]NCC(F)(F)F + [NH]Cc1ccccc1", "bond_dissociation_enthalpy_kj_per_mol": 402.4}
{"bond": "C-N", "radicals_formed": "O=[C]NCc1ccccc1 + [NH]CC(F)(F)F", "bond_dissociation_enthalpy_kj_per_mol": 398.5}
{"bond": "C-H", "radicals_formed": "O=C(N[CH]C(F)(F)F)NCc1ccccc1 + hydrogen atom ([H])", "bond_dissociation_enthalpy_kj_per_mol": 394.9}
{"bond": "C-C", "radicals_formed": "[CH2]NC(=O)NCc1ccccc1 + F[C](F)F", "bond_dissociation_enthalpy_kj_per_mol": 392.4}
{"bond": "C-N", "radicals_formed": "[NH]C(=O)NCc1ccccc1 + [CH2]C(F)(F)F", "bond_dissociation_enthalpy_kj_per_mol": 385.1}
{"bond": "C-H", "radicals_formed": "O=C(N[CH]c1ccccc1)NCC(F)(F)F + hydrogen atom ([H])", "bond_dissociation_enthalpy_kj_per_mol": 353.8}
{"bond": "C-N", "radicals_formed": "[NH]C(=O)NCC(F)(F)F + benzyl radical ([CH2]c1ccccc1)", "bond_dissociation_enthalpy_kj_per_mol": 333.4}